**Bond dissociation enthalpies, calculated (isolated molecules, 298.15 K, ±0.6 kcal/mol)**

C#CCNS(=O)(=O)c1cccc(CC)c1:

| bond | radicals formed | bond dissociation enthalpy (kcal/mol) |
| --- | --- | --- |
| N-S | C#CC[NH] + CCc1cccc([S](=O)=O)c1 | 74.3 |
| C-N | C#C[CH2] + CCc1cccc(S([NH])(=O)=O)c1 | 76.3 |
| C-C | C#CCNS(=O)(=O)c1cccc([CH2])c1 + [CH3] | 78.2 |
| C-H | C#C[CH]NS(=O)(=O)c1cccc(CC)c1 + [H] | 84.1 |
| C-S | C#CCN[S](=O)=O + CCc1c[c]ccc1 | 85.8 |
| C-H | C#CCNS(=O)(=O)c1cccc([CH]C)c1 + [H] | 88.9 |
| C-H | C#CCNS(=O)(=O)c1cccc(C[CH2])c1 + [H] | 102.3 |
| C-C | C#CCNS(=O)(=O)c1c[c]ccc1 + [CH2]C | 103.2 |
| N-H | C#CC[N]S(=O)(=O)c1cccc(CC)c1 + [H] | 105.0 |
| C-H | C#CCNS(=O)(=O)c1cc[c]c(CC)c1 + [H] | 112.8 |
| C-H | C#CCNS(=O)(=O)c1c[c]cc(CC)c1 + [H] | 113.0 |
| C-H | C#CCNS(=O)(=O)c1[c]c(CC)ccc1 + [H] | 113.9 |
| C-H | C#CCNS(=O)(=O)c1[c]ccc(CC)c1 + [H] | 115.1 |
| C-C | [C]#C + [CH2]NS(=O)(=O)c1cccc(CC)c1 | 118.3 |
| C-H | [C]#CCNS(=O)(=O)c1cccc(CC)c1 + [H] | 133.5 |

C#CCNS(=O)(=O)c1cccc(F)c1:

| bond | radicals formed | bond dissociation enthalpy (kcal/mol) |
| --- | --- | --- |
| N-S | C#CC[NH] + O=[S](=O)c1cccc(F)c1 | 74.8 |
| C-N | C#C[CH2] + [NH]S(=O)(=O)c1cccc(F)c1 | 76.6 |
| C-H | C#C[CH]NS(=O)(=O)c1cccc(F)c1 + [H] | 84.4 |
| C-S | C#CCN[S](=O)=O + Fc1c[c]ccc1 | 84.6 |
| N-H | C#CC[N]S(=O)(=O)c1cccc(F)c1 + [H] | 102.9 |
| C-H | C#CCNS(=O)(=O)c1c[c]cc(F)c1 + [H] | 113.4 |
| C-H | C#CCNS(=O)(=O)c1[c]ccc(F)c1 + [H] | 115.2 |
| C-H | C#CCNS(=O)(=O)c1cc[c]c(F)c1 + [H] | 115.6 |
| C-H | C#CCNS(=O)(=O)c1[c]c(F)ccc1 + [H] | 117.2 |
| C-C | [C]#C + [CH2]NS(=O)(=O)c1cccc(F)c1 | 118.3 |
| C-F | C#CCNS(=O)(=O)c1c[c]ccc1 + [F] | 126.1 |
| C-H | [C]#CCNS(=O)(=O)c1cccc(F)c1 + [H] | 133.7 |

C#CCNS(=O)(=O)c1cccc(O)c1:

| bond | radicals formed | bond dissociation enthalpy (kcal/mol) |
| --- | --- | --- |
| N-S | C#CC[NH] + O=[S](=O)c1cccc(O)c1 | 74.5 |
| C-N | C#C[CH2] + [NH]S(=O)(=O)c1cccc(O)c1 | 78.8 |
| C-H | C#C[CH]NS(=O)(=O)c1cccc(O)c1 + [H] | 84.4 |
| C-S | C#CCN[S](=O)=O + Oc1c[c]ccc1 | 85.5 |
| O-H | C#CCNS(=O)(=O)c1cccc([O])c1 + [H] | 89.6 |
| N-H | C#CC[N]S(=O)(=O)c1cccc(O)c1 + [H] | 102.8 |
| C-O | C#CCNS(=O)(=O)c1c[c]ccc1 + [OH] | 112.1 |
| C-H | C#CCNS(=O)(=O)c1c[c]cc(O)c1 + [H] | 113.1 |
| C-H | C#CCNS(=O)(=O)c1cc[c]c(O)c1 + [H] | 114.1 |
| C-H | C#CCNS(=O)(=O)c1[c]ccc(O)c1 + [H] | 115.2 |
| C-H | C#CCNS(=O)(=O)c1[c]c(O)ccc1 + [H] | 115.3 |
| C-C | [C]#C + [CH2]NS(=O)(=O)c1cccc(O)c1 | 118.4 |
| C-H | [C]#CCNS(=O)(=O)c1cccc(O)c1 + [H] | 133.7 |

C#CCNS(=O)(=O)c1cccc(OC(C)=O)c1:

| bond | radicals formed | bond dissociation enthalpy (kcal/mol) |
| --- | --- | --- |
| N-S | C#CC[NH] + CC(=O)Oc1cccc([S](=O)=O)c1 | 76.0 |
| C-N | C#C[CH2] + CC(=O)Oc1cccc(S([NH])(=O)=O)c1 | 78.1 |
| C-O | C#CCNS(=O)(=O)c1cccc([O])c1 + C[C]=O | 79.1 |
| C-H | C#C[CH]NS(=O)(=O)c1cccc(OC(C)=O)c1 + [H] | 85.4 |
| C-S | C#CCN[S](=O)=O + CC(=O)Oc1c[c]ccc1 | 86.7 |
| C-C | C#CCNS(=O)(=O)c1cccc(O[C]=O)c1 + [CH3] | 96.4 |
| C-H | C#CCNS(=O)(=O)c1cccc(OC([CH2])=O)c1 + [H] | 98.6 |
| C-O | C#CCNS(=O)(=O)c1c[c]ccc1 + CC([O])=O | 101.5 |
| N-H | C#CC[N]S(=O)(=O)c1cccc(OC(C)=O)c1 + [H] | 104.3 |
| C-H | C#CCNS(=O)(=O)c1c[c]cc(OC(C)=O)c1 + [H] | 113.5 |
| C-H | C#CCNS(=O)(=O)c1cc[c]c(OC(C)=O)c1 + [H] | 114.9 |
| C-H | C#CCNS(=O)(=O)c1[c]ccc(OC(C)=O)c1 + [H] | 114.9 |
| C-H | C#CCNS(=O)(=O)c1[c]c(OC(C)=O)ccc1 + [H] | 116.1 |
| C-C | [C]#C + [CH2]NS(=O)(=O)c1cccc(OC(C)=O)c1 | 119.3 |
| C-H | [C]#CCNS(=O)(=O)c1cccc(OC(C)=O)c1 + [H] | 134.4 |

C#CCNS(=O)(=O)c1cccc(OC)c1:

| bond | radicals formed | bond dissociation enthalpy (kcal/mol) |
| --- | --- | --- |
| C-O | C#CCNS(=O)(=O)c1cccc([O])c1 + [CH3] | 67.4 |
| N-S | C#CC[NH] + COc1cccc([S](=O)=O)c1 | 74.2 |
| C-N | C#C[CH2] + COc1cccc(S([NH])(=O)=O)c1 | 76.2 |
| C-H | C#C[CH]NS(=O)(=O)c1cccc(OC)c1 + [H] | 84.7 |
| C-S | C#CCN[S](=O)=O + COc1c[c]ccc1 | 85.6 |
| C-H | C#CCNS(=O)(=O)c1cccc(O[CH2])c1 + [H] | 98.4 |
| N-H | C#CC[N]S(=O)(=O)c1cccc(OC)c1 + [H] | 102.6 |
| C-O | C#CCNS(=O)(=O)c1c[c]ccc1 + C[O] | 102.8 |
| C-H | C#CCNS(=O)(=O)c1c[c]cc(OC)c1 + [H] | 113.1 |
| C-H | C#CCNS(=O)(=O)c1[c]c(OC)ccc1 + [H] | 114.2 |
| C-H | C#CCNS(=O)(=O)c1cc[c]c(OC)c1 + [H] | 114.3 |
| C-H | C#CCNS(=O)(=O)c1[c]ccc(OC)c1 + [H] | 115.6 |
| C-C | [C]#C + [CH2]NS(=O)(=O)c1cccc(OC)c1 | 118.1 |
| C-H | [C]#CCNS(=O)(=O)c1cccc(OC)c1 + [H] | 133.6 |

C#CCNS(=O)(=O)c1cccc(S)c1:

| bond | radicals formed | bond dissociation enthalpy (kcal/mol) |
| --- | --- | --- |
| N-S | C#CC[NH] + O=[S](=O)c1cccc(S)c1 | 74.7 |
| C-N | C#C[CH2] + [NH]S(=O)(=O)c1cccc(S)c1 | 79.0 |
| S-H | C#CCNS(=O)(=O)c1cccc([S])c1 + [H] | 81.6 |
| C-H | C#C[CH]NS(=O)(=O)c1cccc(S)c1 + [H] | 84.5 |
| C-S | C#CCN[S](=O)=O + Sc1c[c]ccc1 | 85.2 |
| C-S | C#CCNS(=O)(=O)c1c[c]ccc1 + [SH] | 88.1 |
| N-H | C#CC[N]S(=O)(=O)c1cccc(S)c1 + [H] | 103.0 |
| C-H | C#CCNS(=O)(=O)c1c[c]cc(S)c1 + [H] | 113.2 |
| C-H | C#CCNS(=O)(=O)c1cc[c]c(S)c1 + [H] | 113.6 |
| C-H | C#CCNS(=O)(=O)c1[c]c(S)ccc1 + [H] | 114.4 |
| C-H | C#CCNS(=O)(=O)c1[c]ccc(S)c1 + [H] | 115.0 |
| C-C | [C]#C + [CH2]NS(=O)(=O)c1cccc(S)c1 | 118.4 |
| C-H | [C]#CCNS(=O)(=O)c1cccc(S)c1 + [H] | 133.7 |

C#CCNS(=O)(=O)c1cccc([N+](=O)[O-])c1:

| bond | radicals formed | bond dissociation enthalpy (kcal/mol) |
| --- | --- | --- |
| C-N | C#CCNS(=O)(=O)c1c[c]ccc1 + O=[N+][O-] | 72.2 |
| N-S | C#CC[NH] + O=[N+]([O-])c1cccc([S](=O)=O)c1 | 75.6 |
| C-N | C#C[CH2] + [NH]S(=O)(=O)c1cccc([N+](=O)[O-])c1 | 77.1 |
| C-S | C#CCN[S](=O)=O + O=[N+]([O-])c1c[c]ccc1 | 84.3 |
| C-H | C#C[CH]NS(=O)(=O)c1cccc([N+](=O)[O-])c1 + [H] | 84.8 |
| N-H | C#CC[N]S(=O)(=O)c1cccc([N+](=O)[O-])c1 + [H] | 103.4 |
| C-H | C#CCNS(=O)(=O)c1c[c]cc([N+](=O)[O-])c1 + [H] | 113.9 |
| C-H | C#CCNS(=O)(=O)c1[c]ccc([N+](=O)[O-])c1 + [H] | 115.4 |
| C-H | C#CCNS(=O)(=O)c1cc[c]c([N+](=O)[O-])c1 + [H] | 115.9 |
| C-H | C#CCNS(=O)(=O)c1[c]c([N+](=O)[O-])ccc1 + [H] | 116.8 |
| C-C | [C]#C + [CH2]NS(=O)(=O)c1cccc([N+](=O)[O-])c1 | 118.6 |
| C-H | [C]#CCNS(=O)(=O)c1cccc([N+](=O)[O-])c1 + [H] | 133.8 |

C#CCNS(=O)(=O)c1ccccc1:

| bond | radicals formed | bond dissociation enthalpy (kcal/mol) |
| --- | --- | --- |
| N-S | C#CC[NH] + O=[S](=O)c1ccccc1 | 74.2 |
| C-N | C#C[CH2] + [NH]S(=O)(=O)c1ccccc1 | 76.2 |
| C-H | C#C[CH]NS(=O)(=O)c1ccccc1 + [H] | 84.1 |
| C-S | C#CCN[S](=O)=O + [c]1ccccc1 | 85.2 |
| N-H | C#CC[N]S(=O)(=O)c1ccccc1 + [H] | 102.5 |
| C-H | C#CCNS(=O)(=O)c1cc[c]cc1 + [H] | 113.0 |
| C-H | C#CCNS(=O)(=O)c1c[c]ccc1 + [H] | 113.1 |
| C-H | C#CCNS(=O)(=O)c1[c]cccc1 + [H] | 114.7 |
| C-C | [C]#C + [CH2]NS(=O)(=O)c1ccccc1 | 118.2 |
| C-H | [C]#CCNS(=O)(=O)c1ccccc1 + [H] | 133.6 |